Reaction thermochemistry (calculated, isolated molecules, 298.15 K, from a machine-learned potential, ±0.5 kcal/mol)

reaction,heat of reaction (kcal/mol),Gibbs energy of reaction (kcal/mol)
C#CC1CNCCO1 + [H][H] = C=CC1CNCCO1,-43.6,-34.5